**Electron affinities of radicals, calculated (gas phase, 298.15 K, machine-learned potential, ±3 kJ/mol)**

{"radical": "N#Cc1cc(SC2CNC2NS(=O)(=O)[C]2CCOCC2)no1", "anion": "N#Cc1cc(SC2CNC2NS(=O)(=O)[C-]2CCOCC2)no1", "electron_affinity_kj_per_mol": 224.4}
{"radical": "N#Cc1cc2c(COC3=CC=C[N]3)cc3cnccc3c2nn1", "anion": "N#Cc1cc2c(COc3ccc[n-]3)cc3cnccc3c2nn1", "electron_affinity_kj_per_mol": 234.6}
{"radical": "N#Cc1cc(SC2C[N]C2NS(=O)(=O)C2CCOCC2)no1", "anion": "N#Cc1cc(SC2C[N-]C2NS(=O)(=O)C2CCOCC2)no1", "electron_affinity_kj_per_mol": 241.8}
{"radical": "N#Cc1ccc(OCc2ncccn2)c(C[O])n1", "anion": "N#Cc1ccc(OCc2ncccn2)c(C[O-])n1", "electron_affinity_kj_per_mol": 267.9}
{"radical": "N#Cc1cccc(B(O)O)c1[NH]", "anion": "N#Cc1cccc(B(O)O)c1[NH-]", "electron_affinity_kj_per_mol": 281.1}
{"radical": "N#Cc1cccc([N]C(N)=O)c1", "anion": "N#Cc1cccc([N-]C(N)=O)c1", "electron_affinity_kj_per_mol": 299.2}
{"radical": "N#Cc1ccc([CH]C(=O)c2nnsn2)cc1", "anion": "N#Cc1ccc([CH-]C(=O)c2nnsn2)cc1", "electron_affinity_kj_per_mol": 304.8}
{"radical": "N#Cc1cccc(NC([NH])=O)c1", "anion": "N#Cc1cccc(NC([NH-])=O)c1", "electron_affinity_kj_per_mol": 325.5}
{"radical": "N#Cc1cc(SC2CNC2[N]S(=O)(=O)C2CCOCC2)no1", "anion": "N#Cc1cc(SC2CNC2[N-]S(=O)(=O)C2CCOCC2)no1", "electron_affinity_kj_per_mol": 367.4}
{"radical": "N#Cc1ccccc1B([O])OCSc1ccccc1", "anion": "N#Cc1ccccc1B([O-])OCSc1ccccc1", "electron_affinity_kj_per_mol": 374.3}
{"radical": "N#Cc1cccc(B([O])O)c1N", "anion": "N#Cc1cccc(B([O-])O)c1N", "electron_affinity_kj_per_mol": 392.9}